# Calculated geometry (gas phase, Å, at the energy minimum)

35
C9H16N4O4SSi
H 0.376 -1.890 2.002
O -1.256 -3.895 -0.871
H 1.805 2.553 -0.096
H 2.534 1.965 1.400
O -0.610 2.794 -0.654
H -2.140 -3.615 -1.170
H -3.906 2.983 -0.125
H 3.984 -0.974 0.212
H 2.483 0.013 -2.373
N -3.024 3.214 -0.558
N -3.156 0.445 -0.972
C -1.090 -0.310 0.054
O -1.861 2.539 1.490
S -1.774 2.413 0.075
N -3.476 -0.786 -1.340
N -2.627 -1.751 -1.113
C 2.452 1.785 0.326
C 3.014 -1.150 0.683
C 1.539 -0.147 -1.849
C -1.468 -1.552 -0.470
H 3.146 -1.004 1.756
H 0.900 -0.447 2.859
O 0.515 -2.820 -0.074
C -2.030 0.673 -0.314
C 0.092 -0.005 0.910
Si 1.792 0.072 -0.014
H 3.450 1.898 -0.102
H 1.188 -1.147 -2.102
C 0.136 -0.850 2.196
H -3.060 3.166 -1.567
H -0.030 1.027 1.237
H 0.826 0.586 -2.232
H -0.817 -0.793 2.724
H 2.726 -2.182 0.506
C -0.630 -2.808 -0.433
SMILES: C[C@H](c1c(C(=O)O)nnnc1S(N)(=O)=O)[Si](C)(C)C

37
C12H15F3N4O2S
H 0.731 2.194 2.777
C -0.041 0.750 1.311
C -1.425 0.997 3.384
C -1.256 0.234 2.069
C 0.388 0.339 -0.005
H -0.563 0.865 4.037
S 2.125 2.080 0.810
H -1.734 0.642 -1.741
H -1.577 2.063 3.212
H -1.032 -1.204 -0.321
H 1.861 -1.682 -4.161
N 0.652 -1.727 -1.301
N 1.012 -2.663 -0.381
H -0.208 -1.373 3.074
C 0.809 1.689 1.831
N 2.100 -3.052 -2.231
H -2.300 0.613 3.908
H -0.268 0.525 -2.713
H -3.403 0.162 1.858
F 3.048 1.246 -3.453
H -2.648 1.495 0.979
H -1.439 -0.799 -2.727
C -2.539 0.446 1.256
H -2.571 -0.149 0.345
F 3.354 2.609 -1.819
C -1.069 -1.249 2.417
O 1.238 -1.294 -3.537
C 1.524 0.998 -0.377
H -0.898 -1.878 1.546
F 1.410 2.431 -2.708
O 2.218 0.712 -1.539
C -0.285 -0.674 -0.902
C -0.968 -0.039 -2.106
C 1.342 -2.000 -2.414
C 2.499 1.748 -2.367
H -1.954 -1.618 2.937
N 1.866 -3.436 -0.948
SMILES: C[C@H](c1c(C(C)(C)C)csc1OC(F)(F)F)n1nnnc1O